**Bonds broken and formed (computed, isolated molecules, 298.15 K, bond dissociation enthalpies in kJ/mol, ±2 kJ/mol)**

CC(CCN(C)C)C(N)=O + methane (C) → trimethylamine (CN(C)C) + CCC(C)C(N)=O
Broken: N-C in CC(CCN(C)C)C(N)=O 345, C-H in methane (C) 438
Formed: N-C in trimethylamine (CN(C)C) 330, C-H in CCC(C)C(N)=O 426
ΔH = 783 - 756 = 27 kJ/mol

OB(O)C=CC(F)(F)F + hydrogen ([H][H]) → OB(O)C=CC(F)F + hydrogen fluoride (F)
Broken: C-F in OB(O)C=CC(F)(F)F 470, H-H in hydrogen ([H][H]) 435
Formed: C-H in OB(O)C=CC(F)F 363, F-H in hydrogen fluoride (F) 570
ΔH = 905 - 933 = -28 kJ/mol

C#CCC1C=COC=C1 + ammonia (N) → aminoacetylene (C#CN) + CC1C=COC=C1
Broken: C-C in C#CCC1C=COC=C1 528, N-H in ammonia (N) 449
Formed: C-N in aminoacetylene (C#CN) 505, C-H in CC1C=COC=C1 428
ΔH = 977 - 933 = 44 kJ/mol

N#CCC(=O)C=CCCO + hydrogen ([H][H]) → C=CC(=O)CC#N + ethanol (CCO)
Broken: C-C in N#CCC(=O)C=CCCO 430, H-H in hydrogen ([H][H]) 435
Formed: C-H in C=CC(=O)CC#N 463, C-H in ethanol (CCO) 426
ΔH = 865 - 889 = -24 kJ/mol

c1nc(OC2OCC3CCCNC3S2)n[nH]1 + hydrogen chloride (Cl) → ClC1OC(Oc2nc[nH]n2)SC2NCCCC12 + hydrogen ([H][H])
Broken: C-H in c1nc(OC2OCC3CCCNC3S2)n[nH]1 411, Cl-H in hydrogen chloride (Cl) 431
Formed: C-Cl in ClC1OC(Oc2nc[nH]n2)SC2NCCCC12 347, H-H in hydrogen ([H][H]) 435
ΔH = 842 - 782 = 60 kJ/mol

C#Cc1cccc(S(=O)(=O)NCC)c1 + hydrogen bromide (Br) → C#Cc1cccc(S(=O)(=O)NCBr)c1 + methane (C)
Broken: C-C in C#Cc1cccc(S(=O)(=O)NCC)c1 359, Br-H in hydrogen bromide (Br) 365
Formed: C-Br in C#Cc1cccc(S(=O)(=O)NCBr)c1 279, C-H in methane (C) 438
ΔH = 724 - 717 = 7 kJ/mol